**Calculated electron affinities of radicals (isolated molecules, 298.15 K, from a machine-learned potential, ±0.5 kcal/mol)**

| radical | anion | electron affinity (kcal/mol) |
| --- | --- | --- |
| CCC(CC[O])CCC(F)(F)F | CCC(CC[O-])CCC(F)(F)F | 52.7 |
| C=CC(S)SC=C[CH]C#N | C=CC(S)SC=C[CH-]C#N | 53.6 |
| C=CC([S])SC=CCC#N | C=CC([S-])SC=CCC#N | 67.0 |